Enthalpies of isomers, computed (gas phase, 298.15 K)

**C16H21N3O4 (±0.014 eV)**

| isomer | ΔH relative to the lowest isomer listed (eV) |
| --- | --- |
| COC(=O)[C@H]1[C@H]2CCC[C@@H]2[C@@H]1NC(=O)NCOc1ccncc1 | 0.213 |
| COC(=O)[C@H]1[C@@H]2CCC[C@H]2[C@@H]1NC(=O)NCOc1ccncc1 | 0.051 |
| COC(=O)[C@H]1[C@H]2CCC[C@@H]2[C@H]1NC(=O)NCOc1ccncc1 | 0.000 |

**C9H13O3PS (±0.03 eV)**

| isomer | ΔH relative to the lowest isomer listed (eV) |
| --- | --- |
| COc1ccc(C[P@H]S(C)(=O)=O)cc1 | 0.833 |
| CP(C)COC(=O)OCc1cccs1 | 0.000 |

**C8H18N2 (±0.009 eV)**

| isomer | ΔH relative to the lowest isomer listed (eV) |
| --- | --- |
| CC(C)(C)[C@]1(C)C[C@@H]1NN | 0.101 |
| CC(C)(C)[C@]1(C)C[C@H]1NN | 0.000 |

**C5H4ClNO3 (±0.02 eV)**

| isomer | ΔH relative to the lowest isomer listed (eV) |
| --- | --- |
| COC(=O)c1cc(Cl)on1 | 1.151 |
| COC(=O)c1cc(Cl)no1 | 1.134 |
| CC(=O)Oc1cc(Cl)on1 | 1.057 |
| CC(=O)Oc1cc(Cl)no1 | 0.991 |
| COC(=O)c1nc(Cl)co1 | 0.193 |
| COC(=O)c1coc(Cl)n1 | 0.086 |
| CC(=O)Oc1coc(Cl)n1 | 0.007 |
| CC(=O)Oc1nc(Cl)co1 | 0.000 |

**C5H11NO (±0.007 eV)**

| isomer | ΔH relative to the lowest isomer listed (eV) |
| --- | --- |
| NC[C@H]1CC[C@@H]1O | 0.010 |
| NC[C@H]1CC[C@H]1O | 0.000 |

**C17H23NO3 (±0.013 eV)**

| isomer | ΔH relative to the lowest isomer listed (eV) |
| --- | --- |
| NC(=O)c1ccccc1[C@H](O)[C@H]1CC[C@@H]2CCCO[C@@H]2C1 | 0.246 |
| NC(=O)c1ccccc1[C@H](O)[C@H]1CC[C@H]2CCCO[C@H]2C1 | 0.205 |
| NC(=O)c1ccccc1[C@H](O)[C@@H]1CC[C@H]2CCCO[C@H]2C1 | 0.071 |
| NC(=O)c1ccccc1[C@H](O)[C@@H]1CC[C@H]2CCCO[C@@H]2C1 | 0.000 |

**C13H23NO4 (±0.012 eV)**

| isomer | ΔH relative to the lowest isomer listed (eV) |
| --- | --- |
| CO[C@H]1CC[C@H]([C@H](O)[C@H]2CCC[C@@H]2NC(C)=O)O1 | 0.044 |
| CO[C@H]1CC[C@H]([C@H](O)[C@H]2CCC[C@H]2NC(C)=O)O1 | 0.040 |
| CO[C@H]1CC[C@H]([C@H](O)[C@@H]2CCC[C@H]2NC(C)=O)O1 | 0.012 |
| CO[C@H]1CC[C@H]([C@@H](O)[C@@H]2CCC[C@H]2NC(C)=O)O1 | 0.000 |

**C9H11F3O2 (±0.01 eV)**

| isomer | ΔH relative to the lowest isomer listed (eV) |
| --- | --- |
| COC/C=C/C=C\C=C\OC(F)(F)F | 0.076 |
| COC/C=C/C=C\C=C/OC(F)(F)F | 0.045 |
| COC/C=C/C=C/C=C/OC(F)(F)F | 0.019 |
| COC/C=C/C=C/C=C\OC(F)(F)F | 0.000 |